## Electron affinities of radicals, computed (isolated molecules, 298.15 K, machine-learned potential, ±0.5 kcal/mol)

radical             anion                electron affinity (kcal/mol)
[NH]C1CC(N)CCC1F    [NH-]C1CC(N)CCC1F    26.3
[NH]C1CCC(F)C(N)C1  [NH-]C1CCC(F)C(N)C1  30.4